Conformers of CSc1cnnc(CN[C@H]2CC[C@H]3CCC[C@@H]3CCO2)n1, calculated (isolated molecules, atoms numbered as in the SMILES, hydrogens last, machine-learned potential, ±0.1 kcal/mol):

conformer,shape,ΔE (kcal/mol)
1,C1-S2-C3-C4 -176°; N6-C7-C8-N9 131°; C7-C8-N9-C10 -65°; C8-N9-C10-C11 -60°,0.00
2,C1-S2-C3-C4 178°; N6-C7-C8-N9 -74°; C7-C8-N9-C10 -59°; C8-N9-C10-C11 -56°,0.99
3,C1-S2-C3-C4 -180°; N6-C7-C8-N9 -25°; C7-C8-N9-C10 170°; C8-N9-C10-C11 -177°,1.02
4,C1-S2-C3-C4 178°; N6-C7-C8-N9 -128°; C7-C8-N9-C10 -91°; C8-N9-C10-C11 -178°,1.45
5,C1-S2-C3-C4 -180°; N6-C7-C8-N9 -59°; C7-C8-N9-C10 -59°; C8-N9-C10-C11 175°,2.15